Calculated tautomers (isolated molecules, 298.15 K, ±0.5 kcal/mol):

tautomer A: tautomer B | ΔH (A to B) (kcal/mol) | ΔG (A to B) (kcal/mol)
C=C(O)Oc1cc(Cl)nc(C(=O)O)n1: CC(=O)Oc1cc(Cl)nc(C(=O)O)n1 | -19.1 | -20.1
C=C(O)OCOP(C)(=O)OC: COP(C)(=O)OCOC(C)=O | -21.6 | -23.2
CCCOC(O)=COC(C)=O: CCCOC(=O)COC(C)=O | -26.8 | -26.3
C=C(O)OCC(=O)OCCC: CCCOC(=O)COC(C)=O | -26.7 | -27.6
C=C(O)OC=C(O)OCCC: CCCOC(=O)COC(C)=O | -52.1 | -52.5
O=S(=O)(N=c1ccnn[nH]1)C1CCCC1: O=S(=O)(Nc1ccnnn1)C1CCCC1 | 0.0 | -0.4
O=S(=O)(N=c1cc[nH]nn1)C1CCCC1: O=S(=O)(Nc1ccnnn1)C1CCCC1 | -8.7 | -8.4
CC(O)=NCc1ccccc1N(C)C: CC(=O)NCc1ccccc1N(C)C | -9.2 | -10.8
C=C(O)NCc1ccccc1N(C)C: CC(=O)NCc1ccccc1N(C)C | -23.7 | -25.3
C=C(O)CC(C)(C)C: CC(=O)CC(C)(C)C | -11.5 | -12.3
CC(O)=CC(C)(C)C: CC(=O)CC(C)(C)C | -12.3 | -12.6
NS(=O)(=O)C1(C(F)F)CCCCCC1=C(O)O: NS(=O)(=O)C1(C(F)F)CCCCCC1C(=O)O | -18.4 | -18.0
CC(=O)Cc1ccc(Cl)cc1: CC(O)=Cc1ccc(Cl)cc1 | 7.0 | 7.7
C=C(O)Cc1ccc(Cl)cc1: CC(O)=Cc1ccc(Cl)cc1 | -4.0 | -3.9